Molecules in contact (computed, gas phase, best geometry found, against the relaxed molecules far apart, ±0.4 kJ/mol)

pair	energy gained on contact (kJ/mol)
acetonitrile, CC#N with [SiH4]	7.3
FC(F)/C=C/Cl with methylamine, CN	17.9